## Conformers of CCCC(=S)CC(=O)O, calculated (isolated molecules, atoms numbered as in the SMILES, hydrogens last, machine-learned potential, ±0.4 kJ/mol)

conformer,shape,energy above the lowest (kJ/mol)
1,C1-C2-C3-C4 180°; C2-C3-C4-S5 95°; C3-C4-C6-C7 -74°; C4-C6-C7-O8 5°; C6-C7-O9-H19 180°,0.00
2,C1-C2-C3-C4 -60°; C2-C3-C4-S5 127°; C3-C4-C6-C7 -60°; C4-C6-C7-O8 1°; C6-C7-O9-H19 179°,0.02
3,C1-C2-C3-C4 178°; C2-C3-C4-S5 -54°; C3-C4-C6-C7 -64°; C4-C6-C7-O8 0°; C6-C7-O9-H19 179°,0.58
4,C1-C2-C3-C4 -60°; C2-C3-C4-S5 120°; C3-C4-C6-C7 -49°; C4-C6-C7-O8 109°; C6-C7-O9-H19 179°,1.19
5,C1-C2-C3-C4 62°; C2-C3-C4-S5 68°; C3-C4-C6-C7 -67°; C4-C6-C7-O8 0°; C6-C7-O9-H19 179°,1.47